**Conformers (calculated, gas phase, atoms numbered as in the SMILES, hydrogens last, from a machine-learned potential, ±0.4 kJ/mol)**

NN(C(F)F)[C@@H]1CCC[C@H]1C(=O)Nc1cnccc1Cl

conformer: shape | ΔE (kJ/mol)
- 1: H21-N1-N2-C3 -32°; N1-N2-C3-F4 -63°; N1-N2-C6-C7 64°; C9-C10-C11-O12 89°; C10-C11-N13-C14 179° | 0.0
- 2: H21-N1-N2-C3 -47°; N1-N2-C3-F4 -62°; N1-N2-C6-C7 171°; C9-C10-C11-O12 70°; C10-C11-N13-C14 180° | 2.7
- 3: H21-N1-N2-C3 78°; N1-N2-C3-F4 57°; N1-N2-C6-C7 -177°; C9-C10-C11-O12 16°; C10-C11-N13-C14 -171° | 5.6
- 4: H21-N1-N2-C3 -48°; N1-N2-C3-F4 73°; N1-N2-C6-C7 177°; C9-C10-C11-O12 75°; C10-C11-N13-C14 179° | 12.1
- 5: H21-N1-N2-C3 -43°; N1-N2-C3-F4 -180°; N1-N2-C6-C7 -89°; C9-C10-C11-O12 -4°; C10-C11-N13-C14 -177° | 16.5

NN(C(F)F)[C@@H]1Nc2nncnc21

- 1: H14-N1-N2-C3 92°; N1-N2-C3-F4 -73°; N1-N2-C6-N7 52° | 0.0
- 2: H14-N1-N2-C3 43°; N1-N2-C3-F4 63°; N1-N2-C6-N7 -176° | 1.5
- 3: H14-N1-N2-C3 -78°; N1-N2-C3-F4 62°; N1-N2-C6-N7 -68° | 3.9
- 4: H14-N1-N2-C3 -89°; N1-N2-C3-F4 76°; N1-N2-C6-N7 72° | 6.9
- 5: H14-N1-N2-C3 -84°; N1-N2-C3-F4 69°; N1-N2-C6-N7 162° | 8.2

NN(/C=N/[C@@H]1CCCNCC1)c1nnns1

- 1: H17-N1-N2-C3 122°; N1-N2-C3-N4 -179°; C3-N4-C5-C6 -123°; N1-N2-C12-N13 0° | 0.0
- 2: H17-N1-N2-C3 -123°; N1-N2-C3-N4 -180°; C3-N4-C5-C6 -124°; N1-N2-C12-N13 0° | 2.7
- 3: H17-N1-N2-C3 122°; N1-N2-C3-N4 -180°; C3-N4-C5-C6 -114°; N1-N2-C12-N13 0° | 7.1
- 4: H17-N1-N2-C3 -61°; N1-N2-C3-N4 1°; C3-N4-C5-C6 -111°; N1-N2-C12-N13 180° | 7.1
- 5: H17-N1-N2-C3 -60°; N1-N2-C3-N4 1°; C3-N4-C5-C6 -126°; N1-N2-C12-N13 180° | 9.4